Enthalpies of isomers of C6H5NO4, computed (isolated molecules, 298.15 K, from a machine-learned potential, ±2 kJ/mol):

isomer	relative enthalpy (kJ/mol)
C#CC(=O)CCC(=O)[N+](=O)[O-]	548.5
C#CCC(=O)CC(=O)[N+](=O)[O-]	546.2
C=C/C=C(\C(=O)C=O)[N+](=O)[O-]	518.9
C#C[C@@H]1C[C@@H]([N+](=O)[O-])C(=O)O1	511.2
O=C(O)c1cccnc1OO	283.5
CC(=O)Oc1cc(C=O)on1	248.8
COC(=O)C(=O)CC(=O)C#N	185.3
CC(=O)c1cc(C(=O)O)no1	182.8
N#C[C@@H](O)/C=C/C(=O)C(=O)O	173.9
N#CCC(=O)C(=O)CC(=O)O	97.2
N#C[C@@H]1C[C@@H](C(=O)O)OC1=O	53.1
CC(=O)NC1=CC(=O)OC1=O	0.0